Effects of one substituent, computed (isolated molecules, 298.15 K, from a machine-learned potential, ±2 kJ/mol)

**Bond dissociation enthalpy**

| substituent | molecule | product | bond dissociation enthalpy (kJ/mol) |
| --- | --- | --- | --- |
| acetyl | CC(=O)c1ccc(C#N)[nH]1 | CC(=O)c1c[c]c(C#N)[nH]1 + [H] | 504.7 |
| tert-butyl | CC(C)(C)c1ccc(C#N)[nH]1 | CC(C)(C)c1c[c]c(C#N)[nH]1 + [H] | 503.4 |
| ethynyl | C#Cc1ccc(C#N)[nH]1 | C#Cc1c[c]c(C#N)[nH]1 + [H] | 505.4 |
| methoxycarbonyl | COC(=O)c1ccc(C#N)[nH]1 | COC(=O)c1c[c]c(C#N)[nH]1 + [H] | 505.1 |
| ethyl | CCc1ccc(C#N)[nH]1 | CCc1c[c]c(C#N)[nH]1 + [H] | 503.6 |

**Deprotonation enthalpy**

| substituent | molecule | product | deprotonation enthalpy (kJ/mol) |
| --- | --- | --- | --- |
| cyano | N#CCC(N)CC=O | N#C[CH-]C(N)CC=O | 1524.5 |
| acetyl | CC(=O)CC(N)CC=O | CC(=O)[CH-]C(N)CC=O | 1493.4 |
| nitro | NC(CC=O)C[N+](=O)[O-] | NC([CH-][N+](=O)[O-])CC=O | 1453.4 |
| methoxycarbonyl | COC(=O)CC(N)CC=O | COC(=O)[CH-]C(N)CC=O | 1508.9 |
| carboxy | NC(CC=O)CC(=O)O | NC([CH-]C(=O)O)CC=O | 1499.7 |

**Proton affinity**

| substituent | molecule | product | proton affinity (kJ/mol) |
| --- | --- | --- | --- |
| 4-aminophenyl | Nc1ccc(CC(=S)OCCCl)cc1 | Nc1ccc(CC(=S)[OH+]CCCl)cc1 | 799.5 |
| tert-butyl | CC(C)(C)CC(=S)OCCCl | CC(C)(C)CC(=S)[OH+]CCCl | 757.7 |
| trifluoromethyl | FC(F)(F)CC(=S)OCCCl | FC(F)(F)CC(=S)[OH+]CCCl | 716.4 |
| allyl | C=CCCC(=S)OCCCl | C=CCCC(=S)[OH+]CCCl | 779.9 |
| cyano | N#CCC(=S)OCCCl | N#CCC(=S)[OH+]CCCl | 707.0 |